Bond dissociation enthalpies (computed, gas phase, 298.15 K, ±2 kJ/mol)

COP(=O)(CC(O)CC(C)(C)C)OC

| bond | radicals formed | bond dissociation enthalpy (kJ/mol) |
| --- | --- | --- |
| O-P | C[O] + CO[P](=O)CC(O)CC(C)(C)C | 459 |
| O-H | COP(=O)(CC([O])CC(C)(C)C)OC + [H] | 456 |
| C-H | [CH2]C(C)(C)CC(O)CP(=O)(OC)OC + [H] | 429 |
| C-H | COP(=O)([CH]C(O)CC(C)(C)C)OC + [H] | 419 |
| C-H | COP(=O)(CC(O)[CH]C(C)(C)C)OC + [H] | 418 |
| C-H | [CH2]OP(=O)(CC(O)CC(C)(C)C)OC + [H] | 413 |
| C-O | COP(=O)(C[CH]CC(C)(C)C)OC + [OH] | 403 |
| C-P | CO[P](=O)OC + [CH2]C(O)CC(C)(C)C | 400 |
| C-H | COP(=O)(C[C](O)CC(C)(C)C)OC + [H] | 382 |
| C-O | [CH3] + COP([O])(=O)CC(O)CC(C)(C)C | 381 |
| C-C | [CH2]P(=O)(OC)OC + CC(C)(C)C[CH]O | 372 |
| C-C | [CH2]C(O)CP(=O)(OC)OC + C[C](C)C | 360 |
| C-C | COP(=O)(CC(O)C[C](C)C)OC + [CH3] | 358 |
| C-C | COP(=O)(C[CH]O)OC + [CH2]C(C)(C)C | 354 |

COP(=O)(CC(O)CCl)OC

| bond | radicals formed | bond dissociation enthalpy (kJ/mol) |
| --- | --- | --- |
| O-H | COP(=O)(CC([O])CCl)OC + [H] | 464 |
| O-P | C[O] + CO[P](=O)CC(O)CCl | 462 |
| C-H | COP(=O)([CH]C(O)CCl)OC + [H] | 421 |
| C-H | [CH2]OP(=O)(CC(O)CCl)OC + [H] | 415 |
| C-H | COP(=O)(CC(O)[CH]Cl)OC + [H] | 415 |
| C-O | COP(=O)(C[CH]CCl)OC + [OH] | 405 |
| C-P | CO[P](=O)OC + [CH2]C(O)CCl | 397 |
| C-O | [CH3] + COP([O])(=O)CC(O)CCl | 387 |
| C-H | COP(=O)(C[C](O)CCl)OC + [H] | 380 |
| C-C | [CH2]P(=O)(OC)OC + O[CH]CCl | 372 |
| C-Cl | [CH2]C(O)CP(=O)(OC)OC + [Cl] | 360 |
| C-C | COP(=O)(C[CH]O)OC + [CH2]Cl | 356 |